Enthalpies of homolysis of Nc1ccc(C2CCC(O)CC2)cc1 (computed, isolated molecules, 298.15 K, ±0.03 eV):

bond  radicals formed                                   enthalpy of homolysis (eV)
C-H   Nc1[c]cc(C2CCC(O)CC2)cc1 + hydrogen atom ([H])    4.901
C-H   Nc1c[c]c(C2CCC(O)CC2)cc1 + hydrogen atom ([H])    4.871
O-H   Nc1ccc(C2CCC([O])CC2)cc1 + hydrogen atom ([H])    4.582
C-N   amino radical ([NH2]) + OC1CCC(c2cc[c]cc2)CC1     4.505
C-C   Nc1cc[c]cc1 + OC1CC[CH]CC1                        4.455
C-H   Nc1ccc(C2C[CH]C(O)CC2)cc1 + hydrogen atom ([H])   4.325
C-H   Nc1ccc(C2[CH]CC(O)CC2)cc1 + hydrogen atom ([H])   4.297
C-O   Nc1ccc(C2CC[CH]CC2)cc1 + hydroxyl radical ([OH])  4.164
C-H   Nc1ccc(C2CC[C](O)CC2)cc1 + hydrogen atom ([H])    4.084
N-H   [NH]c1ccc(C2CCC(O)CC2)cc1 + hydrogen atom ([H])   3.903
C-H   Nc1ccc([C]2CCC(O)CC2)cc1 + hydrogen atom ([H])    3.820